Computed positions (bohr), molecules relaxed and distorted. Atoms in the order of the SMILES, hydrogens last

## O=[N+]([O-])c1ccc(C[SiH2]B(O)O)cc1

0.1579 hartree higher:
{"atoms": ["O", "N", "O", "C", "C", "C", "C", "C", "Si", "B", "O", "O", "C", "C", "H", "H", "H", "H", "H", "H", "H", "H", "H", "H"],
 "positions": [[4.643, -1.248, -7.932], [2.441, -0.25, -7.083], [0.759, 0.355, -8.475], [1.866, 0.271, -4.493], [3.694, -0.559, -2.793], [3.556, 0.121, -0.168], [1.426, 1.167, 0.542], [0.696, 1.733, 3.378], [-0.935, -1.149, 4.859], [-4.41, -1.417, 3.43], [-5.475, -3.718, 2.669], [-5.643, 0.544, 3.132], [-0.454, 1.956, -1.007], [0.035, 1.577, -3.586], [5.385, -1.148, -3.464], [5.168, -0.39, 1.232], [2.633, 2.088, 4.555], [-0.136, 3.248, 3.592], [0.988, -3.542, 4.362], [-0.973, -0.67, 7.601], [-4.214, -5.033, 3.063], [-7.453, 0.386, 1.972], [-2.257, 2.745, -0.402], [-1.705, 2.088, -4.948]]}

Relaxed:
{"atoms": ["O", "N", "O", "C", "C", "C", "C", "C", "Si", "B", "O", "O", "C", "C", "H", "H", "H", "H", "H", "H", "H", "H", "H", "H"],
 "positions": [[4.434, -1.098, -7.788], [2.438, -0.126, -7.146], [0.738, 0.464, -8.595], [2.056, 0.362, -4.446], [3.942, -0.303, -2.757], [3.558, 0.161, -0.206], [1.33, 1.286, 0.658], [0.906, 1.707, 3.423], [-0.787, -1.072, 4.889], [-4.277, -1.469, 3.356], [-5.397, -3.712, 2.755], [-5.617, 0.682, 2.912], [-0.533, 1.925, -1.105], [-0.185, 1.472, -3.663], [5.661, -1.156, -3.446], [5.015, -0.345, 1.137], [2.697, 1.994, 4.4], [-0.256, 3.383, 3.732], [0.742, -3.383, 4.461], [-0.977, -0.684, 7.655], [-4.356, -5.16, 3.054], [-7.262, 0.326, 2.22], [-2.271, 2.784, -0.459], [-1.6, 1.963, -5.043]]}

## O=C(C[C@@H]1CO1)C[N+](=O)[O-]

0.0266 hartree higher:
{"atoms": ["O", "C", "C", "C", "C", "O", "C", "N", "O", "O", "H", "H", "H", "H", "H", "H", "H"],
 "positions": [[0.045, -0.769, 4.268], [0.652, -0.454, 2.078], [-0.601, -2.133, 0.169], [-2.555, -0.793, -1.265], [-3.018, -1.234, -3.968], [-1.712, 0.863, -3.119], [2.403, 1.338, 1.184], [3.168, 3.13, 3.346], [5.181, 2.486, 4.44], [1.903, 4.878, 3.591], [-1.321, -3.84, 1.124], [0.86, -2.884, -1.241], [-4.183, -0.142, -0.233], [-4.818, -0.773, -4.858], [-1.812, -2.628, -4.999], [1.514, 2.572, -0.276], [4.126, 0.457, 0.404]]}

Relaxed:
{"atoms": ["O", "C", "C", "C", "C", "O", "C", "N", "O", "O", "H", "H", "H", "H", "H", "H", "H"],
 "positions": [[-0.025, -0.674, 4.287], [0.564, -0.56, 2.093], [-0.587, -2.239, 0.085], [-2.596, -0.802, -1.335], [-2.972, -1.165, -4.043], [-1.676, 1.02, -3.109], [2.469, 1.356, 1.113], [3.273, 3.035, 3.206], [5.157, 2.417, 4.381], [1.958, 4.88, 3.624], [-1.413, -3.873, 1.024], [0.855, -2.859, -1.251], [-4.173, -0.138, -0.21], [-4.801, -0.787, -4.87], [-1.787, -2.507, -5.035], [1.614, 2.505, -0.36], [4.137, 0.392, 0.402]]}

## CC#CCBSC

0.0108 hartree higher:
{"atoms": ["C", "C", "C", "C", "B", "S", "C", "H", "H", "H", "H", "H", "H", "H", "H", "H"],
 "positions": [[1.875, -5.448, -0.222], [0.156, -3.307, -0.107], [-1.191, -1.561, 0.179], [-2.916, 0.685, 0.215], [-2.278, 2.487, -1.974], [0.315, 4.61, -1.966], [1.753, 4.202, 1.172], [0.832, -7.131, -0.294], [3.152, -5.592, 1.293], [3.026, -5.303, -1.946], [-4.885, 0.048, 0.154], [-2.711, 1.65, 2.172], [-3.434, 2.494, -3.952], [2.119, 2.177, 1.564], [0.488, 4.898, 2.682], [3.527, 5.169, 1.252]]}

Relaxed:
{"atoms": ["C", "C", "C", "C", "B", "S", "C", "H", "H", "H", "H", "H", "H", "H", "H", "H"],
 "positions": [[1.892, -5.431, -0.264], [0.178, -3.281, -0.046], [-1.266, -1.526, 0.148], [-2.948, 0.67, 0.254], [-2.202, 2.485, -2.005], [0.367, 4.605, -1.906], [1.754, 4.144, 1.19], [0.841, -7.198, -0.33], [3.174, -5.511, 1.344], [3.023, -5.294, -1.976], [-4.903, 0.046, 0.081], [-2.749, 1.598, 2.085], [-3.321, 2.482, -3.953], [2.16, 2.154, 1.488], [0.497, 4.84, 2.655], [3.502, 5.218, 1.239]]}

## C=C[C@@H](CO)OC(C)=N

0.0101 hartree higher:
{"atoms": ["C", "C", "C", "C", "O", "O", "C", "C", "N", "H", "H", "H", "H", "H", "H", "H", "H", "H", "H", "H"],
 "positions": [[-1.415, 4.521, 2.335], [-1.115, 2.186, 3.44], [-0.293, -0.08, 1.828], [-2.373, -2.1, 1.877], [-1.462, -4.592, 1.938], [0.303, 0.754, -0.693], [1.612, -0.783, -2.213], [2.327, 0.565, -4.594], [2.116, -3.056, -1.608], [-2.025, 6.055, 3.534], [-1.08, 4.916, 0.364], [-1.441, 1.862, 5.268], [1.412, -0.898, 2.659], [-3.497, -1.844, 3.582], [-3.613, -1.751, 0.253], [-0.098, -4.655, 0.714], [0.635, 1.297, -5.503], [3.537, 2.166, -4.145], [3.306, -0.693, -5.885], [3.139, -3.899, -2.988]]}

Relaxed:
{"atoms": ["C", "C", "C", "C", "O", "O", "C", "C", "N", "H", "H", "H", "H", "H", "H", "H", "H", "H", "H", "H"],
 "positions": [[-1.415, 4.521, 2.335], [-1.086, 2.214, 3.281], [-0.293, -0.08, 1.828], [-2.373, -2.1, 1.877], [-1.462, -4.592, 1.938], [0.303, 0.754, -0.693], [1.612, -0.783, -2.213], [2.327, 0.565, -4.594], [2.116, -3.056, -1.608], [-2.025, 6.055, 3.534], [-1.08, 4.916, 0.364], [-1.441, 1.862, 5.268], [1.412, -0.898, 2.659], [-3.497, -1.844, 3.582], [-3.613, -1.751, 0.253], [-0.098, -4.655, 0.714], [0.635, 1.297, -5.503], [3.537, 2.166, -4.145], [3.306, -0.693, -5.885], [3.139, -3.899, -2.988]]}